Tautomeric equilibria, computed (isolated molecules, 298.15 K, ±0.4 kcal/mol)

tautomer A: tautomer B; ΔH (A to B) (kcal/mol); ΔG (A to B) (kcal/mol)
- CN(C)c1cnn[nH]1: CN(C)c1c[nH]nn1; -1.9; -1.8
- CN(C)c1cn[nH]n1: CN(C)c1c[nH]nn1; 4.0; 4.1
- C=CC(N)C(O)=NCF: C=CC(N)C(=O)NCF; -14.1; -13.9
- C=CC(=N)C(O)NCF: C=CC(N)C(=O)NCF; -17.6; -17.7
- C=CC(N)=C(O)NCF: C=CC(N)C(=O)NCF; -15.7; -16.0
- COC(O)=C(C)CC#N: COC(=O)C(C)CC#N; -27.2; -26.6
- CCCNC(O)=NCO: CCCNC(=O)NCO; -15.5; -15.7
- CCCN=C(O)NCO: CCCNC(=O)NCO; -17.0; -17.5
- N=C(O)CC=CCS: NC(=O)CC=CCS; -11.0; -11.5
- NC(O)=CC=CCS: NC(=O)CC=CCS; -18.5; -18.9
- C=CC(O)=CF: C=CC(=O)CF; -6.4; -7.4